Computed heats of reaction (gas phase, 298.15 K, ±3 kJ/mol)

reaction: type | reaction enthalpy (kJ/mol)
C=CC(N)C(=O)NCC(C)(C)C + Cl = CC(C)(C)CNC(=O)C(N)CCCl: addition of hydrogen chloride to the C=C bond | -60.9
C=CC(N)C(=O)NCC(C)C + Br = CC(C)CNC(=O)C(N)CCBr: addition of hydrogen bromide to the C=C bond | -77.1
C=CC(N)C(=O)NCC(N)=O + Br = CC(Br)C(N)C(=O)NCC(N)=O: addition of hydrogen bromide to the C=C bond | -89.7
C=CC(N)C(=O)NCC=O + O = C=CC(N)C(=O)O + NCC=O: hydrolysis of the C(=O)-N bond | 34.7
C=CC(N)C(=O)NCCC(C)=O + CN = C=CC(N)C(=O)NCCC(C)=NC + O: imine formation with methylamine | 6.5
C=CC(N)C(=O)NCCc1ccccc1 + Cl = NC(CCCl)C(=O)NCCc1ccccc1: addition of hydrogen chloride to the C=C bond | -58.4